Tautomers, calculated (gas phase, 298.15 K, machine-learned potential, ±2 kJ/mol)

tautomer A: tautomer B, ΔH (A to B) (kJ/mol), ΔG (A to B) (kJ/mol), B at equilibrium (%)
- C#CC12CCNCCC1C(=C(O)Oc1nccs1)NCC2: C#CC12CCNCCC1C(C(=O)Oc1nccs1)NCC2, -82.1, -81.7, >99
- C#CC1C(N=C(C)O)N1P(C)C: C#CC1C(NC(C)=O)N1P(C)C, -36.2, -41.2, >99
- C#CC1C(NC(=C)O)N1P(C)C: C#CC1C(NC(C)=O)N1P(C)C, -102.5, -105.9, >99